A distorted molecule: calculated positions (Å), relaxed positions (Å), forces (eV/Å, ±0.009) and work on the way back, half of force times distance (eV); atoms in the order of the SMILES, hydrogens last

**COC(=O)/C=C(\C=O)C1CC1**

atom x y z x0 y0 z0 Fx Fy Fz work
C1 -0.788 -1.164 -3.996 -0.820 -1.232 -3.949 -1.892 -2.575 1.700 0.158
O2 0.024 -0.960 -2.870 0.003 -0.917 -2.821 -0.862 1.743 1.791 0.090
C3 -0.684 -0.445 -1.785 -0.672 -0.452 -1.755 0.696 -0.880 0.699 0.018
O4 -1.889 -0.343 -1.707 -1.871 -0.307 -1.751 0.696 0.005 -0.923 0.027
C5 0.285 -0.152 -0.673 0.290 -0.164 -0.667 0.514 -0.580 -1.845 -0.001
C6 0.002 0.178 0.595 0.016 0.197 0.607 0.301 0.553 0.439 0.010
C7 -1.441 0.250 1.092 -1.392 0.316 1.085 3.327 1.736 2.159 0.131
O8 -1.711 0.693 2.198 -1.671 0.700 2.202 -0.048 -0.527 -0.549 -0.004
C9 1.182 0.529 1.452 1.145 0.450 1.523 -2.738 -1.507 1.828 0.175
C10 1.087 0.066 2.977 1.115 0.115 2.999 6.551 3.380 -3.370 0.137
C11 1.139 1.539 2.535 1.139 1.545 2.571 5.077 -2.126 0.063 -0.005
H12 -0.152 -1.569 -4.700 -0.139 -1.586 -4.714 1.095 -0.568 -1.691 0.024
H13 -1.559 -1.939 -3.716 -1.538 -2.004 -3.685 0.698 0.579 -0.441 -0.018
H14 -1.354 -0.350 -4.323 -1.354 -0.348 -4.284 -0.346 1.657 -0.387 -0.006
H15 1.334 -0.263 -1.037 1.325 -0.267 -0.964 -0.866 0.335 0.602 0.025
H16 -2.121 0.021 0.375 -2.168 0.030 0.370 -2.430 -0.949 -1.865 0.057
H17 2.105 0.230 1.058 2.104 0.294 1.048 1.074 0.116 -0.688 0.007
H18 2.057 -0.293 3.346 2.017 -0.317 3.403 -0.806 -0.132 -0.056 0.016
H19 0.257 -0.214 3.370 0.190 -0.256 3.407 -5.028 -1.965 2.180 0.250
H20 2.084 2.115 2.710 2.057 2.100 2.677 -0.927 -0.743 -0.173 0.021
H21 0.333 2.051 2.747 0.228 2.105 2.695 -4.086 2.448 0.526 0.267

Sum of the work: 1.379 eV. Energy above the relaxed shape: 1.340 eV